Bonds broken and formed, calculated (isolated molecules, 298.15 K, bond dissociation enthalpies in kJ/mol, from a machine-learned potential, ±2 kJ/mol):

O=C(O)N1CCN(Br)CC1 + CCl → CBr + O=C(O)N1CCN(Cl)CC1
Broken: Br-N in O=C(O)N1CCN(Br)CC1 202.5, C-Cl in CCl 349.7
Formed: Br-C in CBr 293.5, N-Cl in O=C(O)N1CCN(Cl)CC1 246.0
ΔH = 552.2 - 539.5 = 12.7 kJ/mol

O=C(O)N1CCN(C2CC2)CC1 + Br → O=C(O)N1CCN(Br)CC1 + C1CC1
Broken: N-C in O=C(O)N1CCN(C2CC2)CC1 359.7, Br-H in Br 364.7
Formed: N-Br in O=C(O)N1CCN(Br)CC1 202.5, C-H in C1CC1 454.7
ΔH = 724.4 - 657.2 = 67.2 kJ/mol